## Calculated conformers of CS[C@@H]1C[C@@H](NC(=O)[C@H]2CCCCO2)[C@H](Cl)CN1 (isolated molecules, atoms numbered as in the SMILES, hydrogens last, from a machine-learned potential, ±0.1 kcal/mol)

| conformer | shape | ΔE (kcal/mol) |
| --- | --- | --- |
| 1 | C1-S2-C3-C4 -173°; C4-C5-N6-C7 -162°; C5-N6-C7-O8 -2°; N6-C7-C9-C10 -120° | 0.00 |
| 2 | C1-S2-C3-C4 -172°; C4-C5-N6-C7 -161°; C5-N6-C7-O8 -3°; N6-C7-C9-C10 -138° | 0.53 |
| 3 | C1-S2-C3-C4 70°; C4-C5-N6-C7 -161°; C5-N6-C7-O8 -3°; N6-C7-C9-C10 -121° | 2.86 |
| 4 | C1-S2-C3-C4 -77°; C4-C5-N6-C7 64°; C5-N6-C7-O8 -7°; N6-C7-C9-C10 -155° | 3.74 |
| 5 | C1-S2-C3-C4 -62°; C4-C5-N6-C7 -143°; C5-N6-C7-O8 10°; N6-C7-C9-C10 62° | 6.61 |